Bond lengths and angles, calculated (gas phase, atoms numbered as in the SMILES, hydrogens last)

**CCO[C@@H](C)CC(=O)c1cccs1**

bond: length (Å)
C1-C2: 1.509
C2-O3: 1.416
O3-C4: 1.419
C4-C5: 1.518
C4-C6: 1.523
C6-C7: 1.514
C7=O8: 1.219
C7-C9: 1.467
C9:C10: 1.375
C10:C11: 1.415
C11:C12: 1.371
C12:S13: 1.705
S13:C9: 1.720

angle: value (degrees)
C1-C2-O3: 107.8
C2-O3-C4: 114.1
O3-C4-C5: 111.7
O3-C4-C6: 105.9
C5-C4-C6: 111.6
C4-C6-C7: 110.2
C6-C7-O8: 120.0
C6-C7-C9: 119.3
O8-C7-C9: 120.7
C7-C9-C10: 129.8
C7-C9-S13: 118.7
C10-C9-S13: 111.4
C9-C10-C11: 112.5
C10-C11-C12: 112.0

**CS[C@@H](CC(F)F)c1ncno1**

bond: length (Å)
C1-S2: 1.802
S2-C3: 1.821
C3-C4: 1.523
C4-C5: 1.507
C5-F6: 1.357
C5-F7: 1.363
C3-C8: 1.487
C8:N9: 1.299
N9:C10: 1.375
C10:N11: 1.300
N11:O12: 1.401
O12:C8: 1.333

angle: value (degrees)
C1-S2-C3: 101.1
S2-C3-C4: 112.8
S2-C3-C8: 109.5
C4-C3-C8: 112.1
C3-C4-C5: 112.5
C4-C5-F6: 109.3
C4-C5-F7: 109.9
F6-C5-F7: 107.1
C3-C8-N9: 127.8
C3-C8-O12: 118.4
N9-C8-O12: 113.8
C8-N9-C10: 101.5
N9-C10-N11: 115.2
C10-N11-O12: 103.0

**CS(=O)(=O)c1ccc2cccc(C(=O)O)c2c1**

bond: length (Å)
C1-S2: 1.767
S2=O3: 1.432
S2=O4: 1.434
S2-C5: 1.768
C5:C6: 1.410
C6:C7: 1.368
C7:C8: 1.417
C8:C9: 1.417
C9:C10: 1.368
C10:C11: 1.408
C11:C12: 1.377
C12-C13: 1.487
C13=O14: 1.206
C13-O15: 1.350
C12:C16: 1.432
C16:C17: 1.419
C17:C5: 1.372
C16:C8: 1.423

angle: value (degrees)
C1-S2-O3: 107.7
C1-S2-O4: 107.8
C1-S2-C5: 103.0
O3-S2-O4: 120.8
O3-S2-C5: 108.5
O4-S2-C5: 107.6
S2-C5-C6: 118.8
S2-C5-C17: 118.7
C6-C5-C17: 122.5
C5-C6-C7: 118.6
C6-C7-C8: 121.0
C7-C8-C9: 120.1
C7-C8-C16: 120.0
C9-C8-C16: 119.9

**COCNc1cccc(O)c1**

bond: length (Å)
C1-O2: 1.414
O2-C3: 1.407
C3-N4: 1.433
N4-C5: 1.392
C5:C6: 1.398
C6:C7: 1.387
C7:C8: 1.389
C8:C9: 1.389
C9-O10: 1.364
C9:C11: 1.391
C11:C5: 1.397

angle: value (degrees)
C1-O2-C3: 112.6
O2-C3-N4: 113.6
C3-N4-C5: 121.2
N4-C5-C6: 119.9
N4-C5-C11: 120.6
C6-C5-C11: 119.5
C5-C6-C7: 119.8
C6-C7-C8: 121.3
C7-C8-C9: 118.4
C8-C9-O10: 117.4
C8-C9-C11: 121.3
O10-C9-C11: 121.3
C9-C11-C5: 119.6

**COc1ccc(C(=O)O)c(C(F)(F)F)c1**

bond: length (Å)
C1-O2: 1.419
O2-C3: 1.350
C3:C4: 1.393
C4:C5: 1.380
C5:C6: 1.399
C6-C7: 1.486
C7=O8: 1.202
C7-O9: 1.353
C6:C10: 1.400
C10-C11: 1.515
C11-F12: 1.333
C11-F13: 1.331
C11-F14: 1.344
C10:C15: 1.392
C15:C3: 1.393

angle: value (degrees)
C1-O2-C3: 117.4
O2-C3-C4: 116.2
O2-C3-C15: 124.0
C4-C3-C15: 119.8
C3-C4-C5: 119.6
C4-C5-C6: 121.6
C5-C6-C7: 118.4
C5-C6-C10: 118.4
C7-C6-C10: 123.2
C6-C7-O8: 126.1
C6-C7-O9: 111.8
O8-C7-O9: 122.1
C6-C10-C11: 122.9
C6-C10-C15: 120.3